Vibrations, computed (isolated molecules, harmonic)

**FC(F)[C@@H]1CSC[C@](CCCc2nnns2)(C(F)(F)F)C1, C11H14F5N3S2**

Harmonic vibrations (cm^-1): 12, 18, 28, 49, 60, 69, 84, 122, 135, 164, 192, 202, 219, 229, 246, 262, 298, 306, 327, 332, 346, 386, 416, 453, 502, 512, 542, 544, 582, 596, 613, 654, 659, 664, 679, 719, 774, 778, 786, 828, 853, 862, 890, 908, 924, 940, 969, 1008, 1030, 1040, 1071, 1096, 1096, 1111, 1131, 1148, 1162, 1174, 1185, 1212, 1220, 1242, 1260, 1270, 1285, 1287, 1294, 1302, 1326, 1337, 1355, 1363, 1368, 1382, 1399, 1417, 1420, 1424, 1473, 1474, 1477, 1490, 1499, 1509, 1514, 3041, 3046, 3050, 3053, 3058, 3058, 3062, 3082, 3083, 3096, 3102, 3114, 3118, 3127
Zero-point energy: 680 kJ/mol
Entropy at 298.15 K (vibrations below 60 cm^-1 counted as 60): 613.1 J/(mol K)
Rotational constants (GHz): 0.412, 0.143, 0.133

**FC(F)[C@@H]1CSC[C@@]2(OC(F)(F)F)[C@H](CC[C@@H]2Cl)O1, C10H12ClF5O2S**

Harmonic vibrations (cm^-1): 33, 49, 65, 74, 88, 111, 132, 140, 150, 189, 212, 220, 228, 246, 278, 313, 345, 374, 380, 423, 451, 487, 510, 520, 538, 575, 619, 639, 662, 692, 709, 769, 786, 791, 825, 835, 856, 904, 912, 944, 957, 992, 1025, 1046, 1074, 1086, 1097, 1123, 1142, 1156, 1183, 1189, 1194, 1221, 1231, 1240, 1256, 1265, 1270, 1277, 1292, 1308, 1329, 1336, 1346, 1357, 1362, 1381, 1396, 1416, 1437, 1454, 1463, 1481, 1510, 3027, 3063, 3074, 3082, 3091, 3107, 3114, 3118, 3125, 3132, 3145, 3149
Zero-point energy: 593 kJ/mol
Entropy at 298.15 K (vibrations below 60 cm^-1 counted as 60): 566.5 J/(mol K)
Rotational constants (GHz): 0.459, 0.226, 0.192

**FC(F)[C@@H]1CSC[C@@]2(OC(F)(F)F)[C@H](Cl)CC[C@@H]2O1, C10H12ClF5O2S**

Harmonic vibrations (cm^-1): 41, 60, 68, 76, 92, 111, 128, 141, 181, 188, 203, 211, 226, 270, 289, 308, 318, 356, 385, 424, 446, 484, 520, 531, 543, 597, 622, 626, 633, 659, 708, 741, 779, 804, 824, 844, 848, 897, 934, 950, 982, 1009, 1025, 1052, 1069, 1087, 1109, 1110, 1144, 1167, 1190, 1192, 1208, 1236, 1242, 1247, 1258, 1262, 1272, 1283, 1287, 1308, 1320, 1329, 1347, 1349, 1365, 1382, 1407, 1426, 1454, 1468, 1477, 1496, 1520, 3010, 3028, 3071, 3076, 3086, 3087, 3093, 3117, 3135, 3135, 3152, 3152
Zero-point energy: 594 kJ/mol
Entropy at 298.15 K (vibrations below 60 cm^-1 counted as 60): 564.1 J/(mol K)
Rotational constants (GHz): 0.473, 0.243, 0.210

**FC(F)[C@@H]1CSCC[C@]1(F)Br, C6H8BrF3S**

Harmonic vibrations (cm^-1): 53, 80, 113, 166, 183, 220, 251, 290, 300, 328, 374, 444, 469, 553, 568, 602, 663, 700, 795, 836, 861, 923, 978, 1028, 1052, 1080, 1090, 1134, 1166, 1168, 1193, 1234, 1266, 1281, 1331, 1349, 1350, 1379, 1410, 1428, 1471, 1477, 1480, 3048, 3053, 3067, 3076, 3107, 3127, 3128, 3133
Zero-point energy: 364 kJ/mol
Entropy at 298.15 K (vibrations below 60 cm^-1 counted as 60): 437.2 J/(mol K)
Rotational constants (GHz): 0.718, 0.713, 0.474

**FC(F)[C@@H]1Cc2ccccc2[C@H](Cl)C1, C11H11ClF2**

Harmonic vibrations (cm^-1): 46, 74, 100, 127, 130, 197, 243, 283, 306, 356, 390, 425, 448, 497, 509, 532, 597, 611, 627, 710, 754, 778, 799, 862, 881, 901, 942, 975, 1004, 1046, 1061, 1066, 1104, 1119, 1136, 1144, 1169, 1173, 1180, 1218, 1233, 1244, 1272, 1280, 1306, 1325, 1342, 1365, 1383, 1394, 1396, 1451, 1486, 1490, 1505, 1530, 1626, 1655, 3010, 3036, 3046, 3074, 3079, 3098, 3118, 3171, 3188, 3198, 3210
Zero-point energy: 521 kJ/mol
Entropy at 298.15 K (vibrations below 60 cm^-1 counted as 60): 455.6 J/(mol K)
Rotational constants (GHz): 0.862, 0.425, 0.294

**FC(F)[C@@H]1Cc2cncc(CSc3ccc4c(n3)CCC4)c2C1, C18H18F2N2S**

Harmonic vibrations (cm^-1): 12, 22, 31, 52, 66, 71, 91, 114, 143, 153, 214, 221, 237, 246, 276, 298, 314, 332, 380, 396, 414, 422, 453, 484, 498, 522, 554, 558, 570, 579, 614, 630, 660, 675, 727, 745, 755, 765, 772, 829, 840, 869, 874, 890, 896, 917, 919, 926, 933, 956, 970, 975, 1016, 1024, 1054, 1062, 1085, 1098, 1111, 1138, 1146, 1150, 1156, 1178, 1189, 1195, 1207, 1215, 1228, 1240, 1245, 1257, 1266, 1270, 1273, 1287, 1315, 1319, 1331, 1339, 1342, 1344, 1346, 1393, 1440, 1450, 1450, 1458, 1465, 1484, 1486, 1491, 1495, 1508, 1510, 1613, 1628, 1632, 1640, 3031, 3035, 3048, 3053, 3060, 3062, 3078, 3094, 3097, 3102, 3105, 3107, 3122, 3134, 3164, 3179, 3180, 3199
Zero-point energy: 863 kJ/mol
Entropy at 298.15 K (vibrations below 60 cm^-1 counted as 60): 605.4 J/(mol K)
Rotational constants (GHz): 0.541, 0.119, 0.108